# Computed conformers (isolated molecules, atoms numbered as in the SMILES, hydrogens last, ±0.4 kJ/mol)

## C=C(C)c1ccc(C(=O)O)s1

conformer: shape | relative energy (kJ/mol)
1: C1-C2-C4-C5 22°; C6-C7-C8-O9 -180°; C7-C8-O10-H19 180° | 0.00
2: C1-C2-C4-C5 23°; C6-C7-C8-O9 1°; C7-C8-O10-H19 -180° | 0.22
3: C1-C2-C4-C5 -18°; C6-C7-C8-O9 -177°; C7-C8-O10-H19 2° | 22.71
4: C1-C2-C4-C5 22°; C6-C7-C8-O9 3°; C7-C8-O10-H19 2° | 24.86

## C=C(C)c1ccc(C(C)(C)C)s1

1: C1-C2-C4-C5 179°; C6-C7-C8-C9 -121° | 0.00
2: C1-C2-C4-C5 -25°; C6-C7-C8-C9 0° | 5.25